**Calculated acidities (gas phase, 298.15 K, from a machine-learned potential, ±0.02 eV)**

CC(C)(C)c1cc(O)ccn1

ion formed: atom | deprotonation enthalpy (eV)
CC(C)(C)c1cc([O-])ccn1: O | 14.708

CC(C)(C)c1ccnc(C(N)=O)c1

CC(C)(C)c1ccnc(C([NH-])=O)c1: N | 15.728

CC(C)(C)c1ccnc(CN)c1

CC(C)(C)c1ccnc(C[NH-])c1: N | 16.897